## Reaction enthalpies from bond strengths, calculated (isolated molecules, 298.15 K, bond dissociation enthalpies in kcal/mol, ±0.5 kcal/mol)

CC#CCC(O)O + O → OO + CC#CCCO
Broken: O-C in CC#CCC(O)O 99.9, O-H in O 118.6
Formed: O-O in OO 50.1, C-H in CC#CCCO 95.6
ΔH = 218.5 - 145.7 = 72.8 kcal/mol